**Calculated bonds broken and formed (isolated molecules, 298.15 K, bond dissociation enthalpies in kcal/mol, machine-learned potential, ±0.5 kcal/mol)**

N#Cc1nnon1 + Cl → Clc1nnon1 + C#N
Broken: C-C in N#Cc1nnon1 133.5, Cl-H in Cl 103.0
Formed: C-Cl in Clc1nnon1 100.8, C-H in C#N 126.3
ΔH = 236.5 - 227.1 = 9.4 kcal/mol